Computed conformers of CCc1nc2ccc(OC(C)=O)cc2[nH]1 (gas phase, atoms numbered as in the SMILES, hydrogens last, machine-learned potential, ±0.1 kcal/mol):

| conformer | shape | ΔE (kcal/mol) |
| --- | --- | --- |
| 1 | C1-C2-C3-N4 -2°; C7-C8-O9-C10 -106°; C8-O9-C10-C11 -179° | 0.00 |
| 2 | C1-C2-C3-N4 -88°; C7-C8-O9-C10 130°; C8-O9-C10-C11 -179° | 0.11 |
| 3 | C1-C2-C3-N4 -81°; C7-C8-O9-C10 -119°; C8-O9-C10-C11 179° | 0.20 |
| 4 | C1-C2-C3-N4 -104°; C7-C8-O9-C10 88°; C8-O9-C10-C11 0° | 3.59 |
| 5 | C1-C2-C3-N4 -89°; C7-C8-O9-C10 -89°; C8-O9-C10-C11 0° | 3.62 |